## Bonds broken and formed, calculated (gas phase, 298.15 K, bond dissociation enthalpies in kJ/mol, ±1.9 kJ/mol)

C=CCC(=O)O + chloromethane (CCl) → propionic acid (CCC(=O)O) + vinyl chloride (C=CCl): ΔH -6 kJ/mol
  broken: C-C in C=CCC(=O)O 403, C-Cl in chloromethane (CCl) 350
  formed: C-C in propionic acid (CCC(=O)O) 363, C-Cl in vinyl chloride (C=CCl) 396